# Conformers, calculated (isolated molecules, atoms numbered as in the SMILES, hydrogens last, ±0.1 kcal/mol)

## C[C@]1(C#N)CC[C@H](C#Cc2cccc(CN)c2)[C@H]1CO

conformer: shape, relative energy (kcal/mol)
1: C13-C14-C15-N16 41°; C14-C15-N16-H34 66°; C7-C18-C19-O20 -173°; C18-C19-O20-H40 180°, 0.00
2: C13-C14-C15-N16 -41°; C14-C15-N16-H34 -66°; C7-C18-C19-O20 -174°; C18-C19-O20-H40 -180°, 0.02
3: C13-C14-C15-N16 144°; C14-C15-N16-H34 175°; C7-C18-C19-O20 -174°; C18-C19-O20-H40 179°, 0.04
4: C13-C14-C15-N16 -146°; C14-C15-N16-H34 -175°; C7-C18-C19-O20 -173°; C18-C19-O20-H40 -178°, 0.12
5: C13-C14-C15-N16 -88°; C14-C15-N16-H34 58°; C7-C18-C19-O20 -174°; C18-C19-O20-H40 -178°, 0.18

## C[C@]1(C#N)CC[C@@H](C#Cc2cccc(CN)c2)[C@H]1CO

1: C13-C14-C15-N16 39°; C14-C15-N16-H34 -177°; C7-C18-C19-O20 180°; C18-C19-O20-H40 -96°, 0.00
2: C13-C14-C15-N16 -88°; C14-C15-N16-H34 58°; C7-C18-C19-O20 -56°; C18-C19-O20-H40 79°, 0.38
3: C13-C14-C15-N16 -141°; C14-C15-N16-H34 -176°; C7-C18-C19-O20 -59°; C18-C19-O20-H40 79°, 0.41
4: C13-C14-C15-N16 -158°; C14-C15-N16-H34 -175°; C7-C18-C19-O20 -177°; C18-C19-O20-H40 -94°, 0.68
5: C13-C14-C15-N16 41°; C14-C15-N16-H34 -176°; C7-C18-C19-O20 -168°; C18-C19-O20-H40 -175°, 1.56

## C[C@]1(C#N)CC[C@H](F)O[C@H](NC/C=N/O)C1

1: O9-C10-N11-C12 60°; C10-N11-C12-C13 74°; N11-C12-C13-N14 -113°; C13-N14-O15-H30 180°, 0.00
2: O9-C10-N11-C12 73°; C10-N11-C12-C13 -54°; N11-C12-C13-N14 120°; C13-N14-O15-H30 -177°, 0.64
3: O9-C10-N11-C12 60°; C10-N11-C12-C13 172°; N11-C12-C13-N14 119°; C13-N14-O15-H30 -179°, 0.92
4: O9-C10-N11-C12 62°; C10-N11-C12-C13 -163°; N11-C12-C13-N14 10°; C13-N14-O15-H30 178°, 1.10
5: O9-C10-N11-C12 -72°; C10-N11-C12-C13 54°; N11-C12-C13-N14 -122°; C13-N14-O15-H30 -176°, 1.24

## C[C@]1(C#N)CC[C@H](F)O[C@@H](NC/C=N/O)C1

1: O9-C10-N11-C12 -158°; C10-N11-C12-C13 63°; N11-C12-C13-N14 -108°; C13-N14-O15-H30 179°, 0.00
2: O9-C10-N11-C12 -79°; C10-N11-C12-C13 -74°; N11-C12-C13-N14 -6°; C13-N14-O15-H30 180°, 0.10
3: O9-C10-N11-C12 -144°; C10-N11-C12-C13 -76°; N11-C12-C13-N14 120°; C13-N14-O15-H30 -178°, 0.15
4: O9-C10-N11-C12 52°; C10-N11-C12-C13 172°; N11-C12-C13-N14 117°; C13-N14-O15-H30 -180°, 0.67
5: O9-C10-N11-C12 -158°; C10-N11-C12-C13 -176°; N11-C12-C13-N14 -119°; C13-N14-O15-H30 -179°, 0.77

## C[C@]1(C#N)CC[C@@H](F)O[C@H](NC/C=N\O)C1

1: O9-C10-N11-C12 66°; C10-N11-C12-C13 56°; N11-C12-C13-N14 63°; C13-N14-O15-H30 178°; hydrogen bond N11-H···O15 2.30 Å, 0.00
2: O9-C10-N11-C12 70°; C10-N11-C12-C13 178°; N11-C12-C13-N14 -69°; C13-N14-O15-H30 -177°; hydrogen bond N11-H···O15 2.28 Å, 0.86
3: O9-C10-N11-C12 67°; C10-N11-C12-C13 -91°; N11-C12-C13-N14 180°; C13-N14-O15-H30 -179°, 1.28
4: O9-C10-N11-C12 171°; C10-N11-C12-C13 -68°; N11-C12-C13-N14 99°; C13-N14-O15-H30 -167°, 2.05

## C[C@]1(C#N)CN[C@H](C(F)(F)F)[C@H]2CCCN[C@H]21

1: N6-C7-C8-F9 49°; C1 on C2 axial; C3 on C2 equatorial; C8 on C7 equatorial; C13 on C12 equatorial; N16 on C17 axial; C7 on C12 axial; C2 on C17 equatorial, 0.00
2: N6-C7-C8-F9 50°; C1 on C2 axial; C3 on C2 equatorial; C8 on C7 equatorial; C13 on C12 equatorial; N16 on C17 axial; C7 on C12 axial; C2 on C17 equatorial, 4.25
3: N6-C7-C8-F9 64°, 6.45